## Geometry and vibrations, computed (gas phase, Å, at the energy minimum)

### CCc1cc(C)[nH]c1S(=O)(=O)NC1CCOCC1, C12H20N2O3S

38
CCc1cc(C)[nH]c1S(=O)(=O)NC1CCOCC1
H 3.674 0.432 1.818
H 2.446 -1.747 -1.338
N -0.573 1.173 -1.556
H 4.830 -1.754 1.300
O -0.671 2.502 1.973
H -2.138 0.133 2.042
C -2.829 0.183 1.199
H -3.320 -0.789 1.131
H 0.186 1.724 -1.922
H -4.584 1.332 0.657
O 3.245 -2.577 0.371
C -1.463 0.423 -2.261
C 2.118 -2.251 -0.418
C -3.864 1.273 1.472
C 3.111 -0.467 1.568
H 2.830 -0.961 2.501
H -2.132 -0.418 -4.088
C -2.073 0.428 -0.068
O 1.013 2.739 0.133
C 1.852 -0.091 0.798
H 4.317 -0.901 -0.165
C 3.963 -1.414 0.739
H -3.234 -0.686 -1.614
S 0.114 1.951 0.919
C -1.353 0.253 -3.737
N 1.012 0.782 1.620
H -1.467 1.205 -4.256
C 1.142 -1.360 0.334
H 0.496 0.318 2.356
H -3.372 2.238 1.568
H 0.287 -1.122 -0.302
H 2.145 0.502 -0.072
H 0.771 -1.901 1.209
C -0.939 1.199 -0.231
H 1.652 -3.194 -0.695
H -0.388 -0.170 -4.018
H -4.407 1.069 2.395
C -2.397 -0.054 -1.364

Frequencies (harmonic, cm-1): 26, 35, 40, 58, 83, 90, 116, 135, 150, 192, 200, 221, 240, 262, 269, 285, 324, 353, 359, 392, 429, 447, 474, 478, 514, 541, 552, 568, 592, 618, 642, 667, 709, 754, 792, 821, 827, 842, 900, 907, 930, 978, 1003, 1004, 1022, 1025, 1041, 1057, 1066, 1094, 1118, 1123, 1133, 1167, 1177, 1187, 1193, 1202, 1230, 1269, 1274, 1289, 1311, 1331, 1333, 1343, 1360, 1381, 1386, 1391, 1402, 1412, 1419, 1422, 1441, 1453, 1465, 1476, 1492, 1492, 1493, 1503, 1504, 1513, 1513, 1517, 1548, 1622, 2972, 2978, 3028, 3038, 3040, 3041, 3042, 3054, 3083, 3093, 3101, 3102, 3112, 3116, 3118, 3134, 3142, 3236, 3559, 3645
Zero-point energy: 847.2 kJ/mol
Entropy at 298.15 K (vibrations below 60 cm^-1 counted as 60): 577.4 J/(mol K)
Rotational constants (GHz): 0.514, 0.283, 0.236

### CCc1cc(C)c(Cl)c([C@H](CC(=O)c2cccnc2)C(=O)OC)c1, C19H20ClNO3

44
CCc1cc(C)c(Cl)c([C@H](CC(=O)c2cccnc2)C(=O)OC)c1
C -3.480 -2.730 -0.383
C 3.582 -2.045 -0.472
C 0.919 4.556 0.086
H 1.412 2.429 4.545
H -4.501 -4.838 -3.367
N -4.545 -3.527 -0.266
H -2.509 -3.305 -3.558
O -1.003 -1.535 -2.732
H 0.381 0.022 -1.608
H 3.465 -2.643 0.428
C 2.329 4.897 -0.391
C 1.321 -1.501 -0.544
C -1.547 -1.699 -1.659
H -1.137 -1.597 0.447
C 0.845 3.171 0.668
H 0.222 4.635 -0.749
H 1.217 3.801 2.682
H 2.367 5.900 -0.814
C 0.600 0.768 0.353
H -5.738 -4.900 -1.217
C -4.181 -4.221 -2.540
H 2.120 0.838 4.234
H -1.808 -0.133 -0.257
O 1.042 -2.672 -0.568
C 1.253 1.473 4.052
C 1.047 2.954 2.028
C -1.096 -0.946 -0.423
H 3.511 -2.691 -1.343
C 0.306 -0.372 -0.593
C -4.875 -4.256 -1.333
C 1.034 1.677 2.582
C -3.087 -3.383 -2.649
Cl 0.797 -1.002 2.399
H 0.396 0.982 4.511
H 3.038 4.846 0.435
H -3.234 -2.153 0.499
H 0.468 2.215 -1.212
O 2.573 -1.031 -0.520
C -2.718 -2.616 -1.544
H 2.657 4.192 -1.154
H 4.527 -1.514 -0.460
H 0.600 5.281 0.836
C 0.808 0.601 1.723
C 0.625 2.067 -0.150

Frequencies (harmonic, cm-1): 14, 22, 26, 32, 43, 54, 63, 84, 104, 120, 147, 157, 160, 162, 173, 178, 202, 214, 232, 266, 268, 287, 304, 327, 354, 371, 386, 411, 429, 448, 460, 509, 551, 570, 572, 590, 622, 627, 659, 680, 717, 717, 742, 784, 795, 819, 833, 868, 889, 907, 932, 950, 977, 992, 1003, 1012, 1018, 1020, 1038, 1045, 1063, 1063, 1067, 1076, 1094, 1095, 1126, 1127, 1185, 1201, 1206, 1219, 1220, 1229, 1252, 1273, 1275, 1282, 1297, 1322, 1329, 1362, 1365, 1375, 1401, 1413, 1422, 1449, 1458, 1461, 1472, 1479, 1489, 1496, 1496, 1504, 1507, 1512, 1516, 1517, 1618, 1631, 1638, 1646, 1745, 1792, 3037, 3042, 3043, 3044, 3064, 3065, 3084, 3109, 3118, 3119, 3123, 3135, 3147, 3161, 3164, 3176, 3180, 3184, 3202, 3216
Zero-point energy: 927.8 kJ/mol
Entropy at 298.15 K (vibrations below 60 cm^-1 counted as 60): 685.7 J/(mol K)
Rotational constants (GHz): 0.344, 0.116, 0.114